**Conformers (computed, gas phase, atoms numbered as in the SMILES, hydrogens last, from a machine-learned potential, ±0.004 eV)**

OC/C=C\[C@H](O)CCO

| conformer | shape | ΔE (eV) |
| --- | --- | --- |
| 1 | H10-O1-C2-C3 -58°; O1-C2-C3-C4 -84°; C3-C4-C5-O6 -128°; C4-C5-O6-H16 59°; C4-C5-C7-C8 -63°; hydrogen bond O9-H···O1 1.92 Å | 0.000 |
| 2 | H10-O1-C2-C3 53°; O1-C2-C3-C4 -7°; C3-C4-C5-O6 -60°; C4-C5-O6-H16 -167°; C4-C5-C7-C8 -174°; hydrogen bond O1-H···O6 1.87 Å; hydrogen bond O6-H···O9 1.95 Å | 0.003 |
| 3 | H10-O1-C2-C3 60°; O1-C2-C3-C4 69°; C3-C4-C5-O6 -74°; C4-C5-O6-H16 55°; C4-C5-C7-C8 169°; hydrogen bond O6-H···O1 1.96 Å | 0.052 |
| 4 | H10-O1-C2-C3 179°; O1-C2-C3-C4 -6°; C3-C4-C5-O6 -134°; C4-C5-O6-H16 65°; C4-C5-C7-C8 -64°; hydrogen bond O9-H···O1 1.95 Å | 0.060 |
| 5 | H10-O1-C2-C3 59°; O1-C2-C3-C4 -117°; C3-C4-C5-O6 -122°; C4-C5-O6-H16 59°; C4-C5-C7-C8 -177° | 0.101 |

C=CCOC(=N)Cc1ccc(N)cc1

| conformer | shape | ΔE (eV) |
| --- | --- | --- |
| 1 | C1-C2-C3-O4 1°; C2-C3-O4-C5 -180°; C3-O4-C5-N6 0°; O4-C5-C7-C8 180°; C5-C7-C8-C9 87° | 0.000 |
| 2 | C1-C2-C3-O4 0°; C2-C3-O4-C5 180°; C3-O4-C5-N6 0°; O4-C5-C7-C8 -180°; C5-C7-C8-C9 -86° | 0.002 |
| 3 | C1-C2-C3-O4 -125°; C2-C3-O4-C5 -179°; C3-O4-C5-N6 0°; O4-C5-C7-C8 178°; C5-C7-C8-C9 90° | 0.006 |
| 4 | C1-C2-C3-O4 -115°; C2-C3-O4-C5 -79°; C3-O4-C5-N6 0°; O4-C5-C7-C8 180°; C5-C7-C8-C9 -92° | 0.007 |
| 5 | C1-C2-C3-O4 4°; C2-C3-O4-C5 -173°; C3-O4-C5-N6 -3°; O4-C5-C7-C8 -62°; C5-C7-C8-C9 -79° | 0.071 |

CC(=O)C[C@H](O)[C@H](O)CCO

| conformer | shape | ΔE (eV) |
| --- | --- | --- |
| 1 | C1-C2-C4-C5 142°; C2-C4-C5-O6 67°; C4-C5-O6-H18 -49°; C4-C5-C7-O8 -44°; C5-C7-O8-H20 -164°; hydrogen bond O6-H···O3 2.02 Å; hydrogen bond O8-H···O11 1.95 Å | 0.000 |
| 2 | C1-C2-C4-C5 150°; C2-C4-C5-O6 65°; C4-C5-O6-H18 -52°; C4-C5-C7-O8 -38°; C5-C7-O8-H20 -168°; hydrogen bond O6-H···O3 1.97 Å; hydrogen bond O11-H···O6 1.85 Å | 0.045 |
| 3 | C1-C2-C4-C5 -168°; C2-C4-C5-O6 -58°; C4-C5-O6-H18 56°; C4-C5-C7-O8 -48°; C5-C7-O8-H20 -165°; hydrogen bond O6-H···O3 1.93 Å; hydrogen bond O11-H···O6 1.84 Å | 0.068 |
| 4 | C1-C2-C4-C5 -170°; C2-C4-C5-O6 -57°; C4-C5-O6-H18 57°; C4-C5-C7-O8 64°; C5-C7-O8-H20 50°; hydrogen bond O6-H···O3 1.98 Å; hydrogen bond O8-H···O6 2.21 Å | 0.075 |
| 5 | C1-C2-C4-C5 -74°; C2-C4-C5-O6 74°; C4-C5-O6-H18 -93°; C4-C5-C7-O8 74°; C5-C7-O8-H20 -163°; hydrogen bond O6-H···O8 2.07 Å; hydrogen bond O8-H···O11 1.92 Å | 0.129 |

CC(=O)C[C@H](O)[C@@H](O)CCO

| conformer | shape | ΔE (eV) |
| --- | --- | --- |
| 1 | C1-C2-C4-C5 -174°; C2-C4-C5-O6 -60°; C4-C5-O6-H18 64°; C4-C5-C7-O8 175°; C5-C7-O8-H20 -44°; hydrogen bond O6-H···O3 2.04 Å; hydrogen bond O8-H···O6 2.10 Å; hydrogen bond O11-H···O8 1.98 Å | 0.000 |
| 2 | C1-C2-C4-C5 -167°; C2-C4-C5-O6 -63°; C4-C5-O6-H18 61°; C4-C5-C7-O8 -70°; C5-C7-O8-H20 -66°; hydrogen bond O6-H···O3 2.03 Å; hydrogen bond O11-H···O6 1.87 Å | 0.064 |

COc1ccc([C@H]2C(=O)NC(=O)[C@H]2S)cc1

| conformer | shape | ΔE (eV) |
| --- | --- | --- |
| 1 | C1-O2-C3-C4 -179°; C5-C6-C7-C8 154°; C11-C13-S14-H25 -51° | 0.000 |
| 2 | C1-O2-C3-C4 1°; C5-C6-C7-C8 154°; C11-C13-S14-H25 -51° | 0.008 |
| 3 | C1-O2-C3-C4 0°; C5-C6-C7-C8 129°; C11-C13-S14-H25 -57° | 0.044 |
| 4 | C1-O2-C3-C4 -180°; C5-C6-C7-C8 130°; C11-C13-S14-H25 -58° | 0.046 |
| 5 | C1-O2-C3-C4 0°; C5-C6-C7-C8 -29°; C11-C13-S14-H25 161° | 0.058 |

C=CNc1nc(OCCB(O)O)c(B(O)O)nc1SC

| conformer | shape | ΔE (eV) |
| --- | --- | --- |
| 1 | C1-C2-N3-C4 -179°; C2-N3-C4-N5 0°; N5-C6-O7-C8 31°; C6-O7-C8-C9 72°; O7-C8-C9-B10 44°; hydrogen bond O16-H···N17 2.27 Å | 0.000 |
| 2 | C1-C2-N3-C4 178°; C2-N3-C4-N5 0°; N5-C6-O7-C8 -15°; C6-O7-C8-C9 -76°; O7-C8-C9-B10 -55° | 0.000 |
| 3 | C1-C2-N3-C4 179°; C2-N3-C4-N5 1°; N5-C6-O7-C8 4°; C6-O7-C8-C9 178°; O7-C8-C9-B10 -50° | 0.091 |
| 4 | C1-C2-N3-C4 179°; C2-N3-C4-N5 0°; N5-C6-O7-C8 18°; C6-O7-C8-C9 75°; O7-C8-C9-B10 53° | 0.101 |
| 5 | C1-C2-N3-C4 0°; C2-N3-C4-N5 -1°; N5-C6-O7-C8 -7°; C6-O7-C8-C9 -178°; O7-C8-C9-B10 -62°; hydrogen bond O15-H···N17 2.26 Å | 0.108 |